Computed positions (Å), relaxed molecules. Atoms in the order of the SMILES, hydrogens last

atom	x (Å)	y (Å)	z (Å)
C1	-0.320	-3.219	-3.147
C2	-0.029	-2.291	-2.001
C3	-0.397	-2.624	-0.697
C4	-0.099	-1.781	0.366
C5	0.574	-0.577	0.163
C6	0.850	0.351	1.313
C7	-0.368	1.192	1.718
C8	-0.057	1.999	2.973
C9	-0.850	2.091	0.583
N10	0.178	3.055	0.189
C11	0.940	-0.243	-1.139
C12	0.643	-1.087	-2.204
H13	-1.225	-3.797	-2.964
H14	0.498	-3.926	-3.293
H15	-0.449	-2.667	-4.076
H16	-0.919	-3.555	-0.514
H17	-0.392	-2.063	1.370
H18	1.168	-0.232	2.181
H19	1.665	1.027	1.054
H20	-1.192	0.507	1.943
H21	-0.901	2.628	3.260
H22	0.810	2.641	2.816
H23	0.172	1.341	3.811
H24	-1.075	1.475	-0.288
H25	-1.788	2.567	0.894
H26	-0.088	3.514	-0.671
H27	0.266	3.784	0.885
H28	1.454	0.693	-1.317
H29	0.934	-0.805	-3.207

Bonds of each atom but hydrogen, with their lengths:
C1: C2 1.503, H13 1.089, H14 1.091, H15 1.088
C2: C1 1.503, C3 1.395, C12 1.394
C3: C2 1.395, C4 1.389, H16 1.083
C4: C3 1.389, C5 1.394, H17 1.083
C5: C4 1.394, C6 1.503, C11 1.393
C6: C5 1.503, C7 1.535, H18 1.093, H19 1.090
C7: C6 1.535, C8 1.524, C9 1.526, H20 1.095
C8: C7 1.524, H21 1.091, H22 1.090, H23 1.090
C9: C7 1.526, N10 1.463, H24 1.090, H25 1.097
N10: C9 1.463, H26 1.010, H27 1.012
C11: C5 1.393, C12 1.391, H28 1.083
C12: C2 1.394, C11 1.391, H29 1.082

Aromatic bonds: C2:C3, C2:C12, C3:C4, C4:C5, C5:C11, C11:C12

SMILES: Cc1ccc(C[C@@H](C)CN)cc1

---

atom	x (Å)	y (Å)	z (Å)
F1	0.947	2.261	2.415
C2	0.292	1.414	1.605
F3	-0.960	1.325	2.075
F4	0.227	1.991	0.403
C5	0.966	0.084	1.584
C6	1.969	-0.231	0.519
C7	0.647	-0.942	0.523
C8	-0.330	-0.674	-0.546
C9	-1.686	-0.631	-0.573
C10	-2.056	-0.349	-1.926
C11	-0.895	-0.242	-2.614
O12	0.170	-0.440	-1.794
H13	1.143	-0.289	2.582
H14	2.849	-0.784	0.807
H15	2.109	0.507	-0.254
H16	0.656	-1.959	0.890
H17	-2.338	-0.763	0.273
H18	-3.047	-0.234	-2.326
H19	-0.662	-0.040	-3.643

Bonds of each atom but hydrogen, with their lengths:
F1: C2 1.343
C2: F1 1.343, F3 1.340, F4 1.335, C5 1.491
F3: C2 1.340
F4: C2 1.335
C5: C2 1.491, C6 1.496, C7 1.510, H13 1.080
C6: C5 1.496, C7 1.501, H14 1.078, H15 1.078
C7: C5 1.510, C6 1.501, C8 1.473, H16 1.081
C8: C7 1.473, C9 1.357, O12 1.365
C9: C8 1.357, C10 1.431, H17 1.076
C10: C9 1.431, C11 1.354, H18 1.075
C11: C10 1.354, O12 1.359, H19 1.074
O12: C8 1.365, C11 1.359

Aromatic bonds: C8:C9, C8:O12, C9:C10, C10:C11, C11:O12

SMILES: FC(F)(F)[C@@H]1C[C@@H]1c1ccco1

---

atom	x (Å)	y (Å)	z (Å)
C1	1.805	-0.046	3.840
O2	0.683	-0.733	3.321
C3	0.501	-0.687	1.976
C4	1.351	-0.034	1.090
C5	1.064	-0.055	-0.276
C6	-0.059	-0.707	-0.762
C7	-0.387	-0.680	-2.225
F8	-0.844	-1.937	-2.624
C9	-1.488	0.307	-2.572
C10	-1.022	1.729	-2.452
O11	0.120	2.099	-2.546
O12	-2.047	2.577	-2.251
C13	-0.905	-1.358	0.141
C14	-0.628	-1.355	1.495
H15	1.756	1.020	3.608
H16	2.738	-0.457	3.449
H17	1.771	-0.184	4.915
H18	2.231	0.483	1.437
H19	1.722	0.459	-0.963
H20	0.506	-0.459	-2.807
H21	-1.795	0.151	-3.609
H22	-2.361	0.149	-1.940
H23	-1.665	3.463	-2.220
H24	-1.775	-1.886	-0.225
H25	-1.268	-1.862	2.202

Bonds of each atom but hydrogen, with their lengths:
C1: O2 1.414, H15 1.092, H16 1.092, H17 1.084
O2: C1 1.414, C3 1.358
C3: O2 1.358, C4 1.391, C14 1.397
C4: C3 1.391, C5 1.396, H18 1.078
C5: C4 1.396, C6 1.387, H19 1.081
C6: C5 1.387, C7 1.500, C13 1.398
C7: C6 1.500, F8 1.396, C9 1.519, H20 1.089
F8: C7 1.396
C9: C7 1.519, C10 1.501, H21 1.093, H22 1.089
C10: C9 1.501, O11 1.204, O12 1.345
O11: C10 1.204
O12: C10 1.345, H23 0.965
C13: C6 1.398, C14 1.382, H24 1.081
C14: C3 1.397, C13 1.382, H25 1.080

Double bond: C10=O11
Aromatic bonds: C3:C4, C3:C14, C4:C5, C5:C6, C6:C13, C13:C14

SMILES: COc1ccc([C@@H](F)CC(=O)O)cc1

---

atom	x (Å)	y (Å)	z (Å)
N1	-3.463	-0.048	0.568
C2	-2.754	-0.065	1.839
C3	-2.615	-1.434	2.485
Cl4	-1.791	-2.563	1.367
C5	-1.363	0.569	1.732
O6	-0.565	0.480	2.652
N7	-1.124	1.225	0.581
C8	0.148	1.854	0.314
C9	1.070	1.004	-0.526
C10	1.784	1.570	-1.579
C11	2.661	0.805	-2.339
C12	2.804	-0.536	-2.023
N13	3.728	-1.354	-2.818
O14	3.833	-2.535	-2.526
O15	4.339	-0.804	-3.723
C16	2.105	-1.131	-0.984
C17	1.237	-0.352	-0.235
H18	-3.229	-0.877	0.034
H19	-4.462	-0.055	0.715
H20	-3.300	0.564	2.546
H21	-2.004	-1.373	3.379
H22	-3.587	-1.867	2.704
H23	-1.859	1.198	-0.109
H24	-0.022	2.811	-0.179
H25	0.611	2.046	1.282
H26	1.655	2.618	-1.812
H27	3.222	1.226	-3.158
H28	2.251	-2.179	-0.773
H29	0.690	-0.798	0.585

Bonds of each atom but hydrogen, with their lengths:
N1: C2 1.455, H18 1.013, H19 1.010
C2: N1 1.455, C3 1.520, C5 1.532, H20 1.093
C3: C2 1.520, Cl4 1.790, H21 1.085, H22 1.086
Cl4: C3 1.790
C5: C2 1.532, O6 1.221, N7 1.346
O6: C5 1.221
N7: C5 1.346, C8 1.444, H23 1.008
C8: N7 1.444, C9 1.509, H24 1.090, H25 1.090
C9: C8 1.509, C10 1.392, C17 1.397
C10: C9 1.392, C11 1.390, H26 1.081
C11: C10 1.390, C12 1.385, H27 1.078
C12: C11 1.385, N13 1.468, C16 1.386
N13: C12 1.468, O14 1.221, O15 1.223
O14: N13 1.221
O15: N13 1.223
C16: C12 1.386, C17 1.386, H28 1.079
C17: C9 1.397, C16 1.386, H29 1.082

Double bonds: C5=O6, N13=O14
Aromatic bonds: C9:C10, C9:C17, C10:C11, C11:C12, C12:C16, C16:C17

SMILES: N[C@@H](CCl)C(=O)NCc1ccc([N+](=O)[O-])cc1

---

atom	x (Å)	y (Å)	z (Å)
N1	-2.736	-0.661	0.067
C2	-1.950	0.544	-0.192
C3	-0.627	0.517	0.563
C4	0.170	1.797	0.339
C5	1.376	1.856	1.269
C6	2.112	0.550	1.304
C7	1.605	-0.592	0.835
C8	0.231	-0.711	0.228
C9	0.379	-0.959	-1.254
C10	0.611	-2.308	-1.766
O11	-0.674	-1.689	-1.902
H12	-2.396	-1.410	-0.524
H13	-3.699	-0.503	-0.195
H14	-2.518	1.405	0.161
H15	-1.755	0.708	-1.260
H16	-0.866	0.446	1.630
H17	-0.470	2.667	0.497
H18	0.510	1.842	-0.700
H19	2.058	2.652	0.963
H20	1.051	2.111	2.283
H21	3.102	0.545	1.743
H22	2.202	-1.496	0.876
H23	-0.259	-1.598	0.641
H24	0.753	-0.131	-1.847
H25	1.146	-2.448	-2.696
H26	0.643	-3.134	-1.066

Bonds of each atom but hydrogen, with their lengths:
N1: C2 1.462, H12 1.013, H13 1.010
C2: N1 1.462, C3 1.524, H14 1.090, H15 1.098
C3: C2 1.524, C4 1.524, C8 1.535, H16 1.096
C4: C3 1.524, C5 1.524, H17 1.092, H18 1.094
C5: C4 1.524, C6 1.500, H19 1.092, H20 1.095
C6: C5 1.500, C7 1.335, H21 1.083
C7: C6 1.335, C8 1.507, H22 1.084
C8: C3 1.535, C7 1.507, C9 1.510, H23 1.094
C9: C8 1.510, C10 1.461, O11 1.436, H24 1.085
C10: C9 1.461, O11 1.433, H25 1.082, H26 1.083
O11: C9 1.436, C10 1.433

Double bond: C6=C7

SMILES: NC[C@@H]1CCC=C[C@@H]1[C@H]1CO1

---

atom	x (Å)	y (Å)	z (Å)
C1	0.109	-2.253	-1.950
C2	-0.097	-0.867	-2.469
O3	0.704	-0.178	-3.028
O4	-1.396	-0.471	-2.237
C5	-1.724	0.862	-2.203
S6	-3.147	1.329	-2.802
C7	-0.751	1.762	-1.482
C8	-0.248	1.150	-0.197
C9	1.104	0.883	-0.006
C10	1.554	0.313	1.183
C11	0.665	-0.007	2.206
C12	1.150	-0.587	3.504
C13	-0.692	0.255	2.006
C14	-1.143	0.826	0.824
H15	0.077	-2.213	-0.862
H16	1.072	-2.624	-2.280
H17	-0.694	-2.902	-2.287
H18	-1.272	2.698	-1.294
H19	0.086	1.967	-2.149
H20	1.808	1.112	-0.794
H21	2.610	0.114	1.312
H22	2.127	-1.050	3.385
H23	0.459	-1.337	3.883
H24	1.241	0.191	4.263
H25	-1.402	0.009	2.786
H26	-2.201	1.018	0.688

Bonds of each atom but hydrogen, with their lengths:
C1: C2 1.494, H15 1.089, H16 1.083, H17 1.086
C2: C1 1.494, O3 1.195, O4 1.378
O3: C2 1.195
O4: C2 1.378, C5 1.373
C5: O4 1.373, S6 1.613, C7 1.509
S6: C5 1.613
C7: C5 1.509, C8 1.510, H18 1.088, H19 1.090
C8: C7 1.510, C9 1.391, C14 1.396
C9: C8 1.391, C10 1.393, H20 1.081
C10: C9 1.393, C11 1.393, H21 1.082
C11: C10 1.393, C12 1.502, C13 1.396
C12: C11 1.502, H22 1.088, H23 1.088, H24 1.091
C13: C11 1.396, C14 1.388, H25 1.083
C14: C8 1.396, C13 1.388, H26 1.084

Double bonds: C2=O3, C5=S6
Aromatic bonds: C8:C9, C8:C14, C9:C10, C10:C11, C11:C13, C13:C14

SMILES: CC(=O)OC(=S)Cc1ccc(C)cc1